Geometry (calculated, gas phase, Å, at the energy minimum)

27
C10H12N4O
H 1.3802 2.5121 -0.5029
N -3.4277 -0.2936 -1.0394
C 1.3093 -0.0460 0.6892
C -3.0004 -1.3045 -0.2913
H 0.0876 2.7667 -1.6596
N -1.9079 -1.3617 0.5209
C 1.7475 -1.2555 1.5022
C -0.5027 1.7314 0.1272
N -2.7390 0.8779 -1.0657
H 1.7035 1.0412 -2.4399
C 0.5102 2.0407 -0.9648
H 2.0407 0.7246 0.9363
H 0.8415 -1.2719 -1.0144
C -1.2880 -0.2092 0.4908
H 1.1007 -3.0062 2.2667
H -3.6077 -2.1961 -0.3487
C -1.6882 0.8752 -0.2849
H -0.1469 -2.1373 1.4440
H -0.1470 0.7086 2.1115
O 2.9106 -1.3925 1.8355
H -0.7740 2.6210 0.6931
C 1.4177 -0.3673 -0.8093
N 0.7896 -2.1657 1.8139
H 0.0737 0.4372 -2.3111
C -0.0671 0.5005 1.0446
C 0.9262 0.7805 -1.7233
H 2.4577 -0.6102 -1.0206
SMILES: NC(=O)[C@H]1CCC[C@H]2c3nncnc3[C@H]21

27
C10H12N4O
H 0.6613 1.3484 -0.7230
C 1.8226 -1.2056 -0.6460
N -1.4104 1.9982 1.4740
H 2.9011 -1.3556 -0.6138
H -0.5256 -1.4895 -2.7165
H 2.2287 0.4060 0.7881
H 0.7071 0.7696 2.7560
C 0.2540 0.5759 -0.0649
C 1.4030 -0.2465 0.4993
C -2.7548 2.1989 1.3138
C -0.9957 1.1767 0.5509
C -1.8261 0.5758 -0.4116
H -0.3111 0.2372 -2.9661
N -3.5688 1.7031 0.3951
C 0.9536 -1.0084 1.7437
H -0.8145 -1.2701 -0.3757
N 0.7887 -0.2275 2.8474
C -0.1085 -0.5843 -2.2783
N -3.1009 0.8213 -0.5376
H 1.9068 0.2304 -2.2600
C -0.7018 -0.3219 -0.9100
H -3.2268 2.8635 2.0228
C 1.4252 -0.7285 -2.0580
H 1.3695 -2.1756 -0.4416
H 0.3359 -0.6550 3.6361
O 0.7524 -2.2070 1.7599
H 1.8350 -1.4294 -2.7841
SMILES: NC(=O)[C@H]1CCC[C@@H]2c3nncnc3[C@@H]12

26
C10H8F3N3O2
N -3.4445 0.8343 2.9394
C -0.2506 1.0465 -0.8293
C 3.5778 0.5348 -2.5565
H -4.2303 0.9158 2.3058
C -0.2988 -1.9301 1.4837
H -2.9934 1.7430 2.9165
C 2.0022 -0.9440 -2.8860
O 3.0414 -0.3024 -3.4817
C -1.2766 1.7867 -0.2769
C 1.8901 -0.5210 -1.6049
C 2.9173 0.4472 -1.3775
C -1.7336 0.2319 1.3456
F 0.9788 -1.9384 1.8797
H 0.2988 1.3944 -1.6884
F -1.0241 -2.2500 2.5705
F -0.4526 -2.9406 0.6235
C 0.0359 -0.1739 -0.2258
N -2.5571 -0.1051 2.3862
C -0.6898 -0.6092 0.8826
H -1.5361 2.7468 -0.7047
N -2.0040 1.4109 0.7724
H 1.4629 -1.6621 -3.4734
H -2.2594 -0.8054 3.0340
H 4.4190 1.1169 -2.8830
O 1.0036 -1.0116 -0.6821
H 3.1231 0.9847 -0.4697
SMILES: NNc1nccc(Oc2ccoc2)c1C(F)(F)F